# Reaction thermochemistry (computed, gas phase, 298.15 K, ±1.7 to 5 kJ/mol)

| reaction | ΔH (kJ/mol) | ΔG (kJ/mol) | log10 K |
| --- | --- | --- | --- |
| NCCc1cccc(C(=O)O)c1 + C -> Cc1cccc(CCN)c1 + O=CO | 42.6 | 30.9 | -5.4 |
| CC(=O)c1cc(O)cc([N+](=O)[O-])c1 + ClCl -> O=C(CCl)c1cc(O)cc([N+](=O)[O-])c1 + Cl | -97.6 | -94.4 | 16.5 |
| OCSCCl -> O=CSCCl + [H][H] | 55.7 | 20.1 | -3.5 |
| CC(C)(C=O)CCc1ccccc1 + O -> CC(C)(CCc1ccccc1)C(O)O | -25.4 | 24.5 | -4.3 |
| CCc1cc(C(N)=O)nc(CC)n1 + O[N+](=O)[O-] -> CCc1nc(CC)c([N+](=O)[O-])c(C(N)=O)n1 + O | -84.6 | -77.5 | 13.6 |
| c1cc(CCCC23CCCCCC2COC3)ncn1 + O[N+](=O)[O-] -> O=[N+]([O-])c1cc(CCCC23CCCCCC2COC3)ncn1 + O | -102.1 | -98.3 | 17.2 |